# Computed conformers (isolated molecules, atoms numbered as in the SMILES, hydrogens last, ±0.4 kJ/mol)

## C=C[C@@H]1NCC[C@@H]1NC(=O)[C@]12CC[C@]1(N)CCN2

| conformer | shape | relative energy (kJ/mol) |
| --- | --- | --- |
| 1 | C1-C2-C3-N4 -8°; C6-C7-N8-C9 70°; C7-N8-C9-O10 1°; N8-C9-C11-C12 -124°; C13-C14-N15-H34 -108° | 0.0 |
| 2 | C1-C2-C3-N4 -126°; C6-C7-N8-C9 177°; C7-N8-C9-O10 -2°; N8-C9-C11-C12 -121°; C13-C14-N15-H34 8° | 0.8 |
| 3 | C1-C2-C3-N4 -8°; C6-C7-N8-C9 154°; C7-N8-C9-O10 1°; N8-C9-C11-C12 -121°; C13-C14-N15-H34 163° | 4.0 |
| 4 | C1-C2-C3-N4 -128°; C6-C7-N8-C9 72°; C7-N8-C9-O10 0°; N8-C9-C11-C12 -126°; C13-C14-N15-H34 162° | 8.0 |
| 5 | C1-C2-C3-N4 -114°; C6-C7-N8-C9 143°; C7-N8-C9-O10 -1°; N8-C9-C11-C12 -126°; C13-C14-N15-H34 38°; hydrogen bond N8-H···N18 2.04 Å | 10.8 |

## CC(=O)N/C=[N+](/C)[O-]

| conformer | shape | relative energy (kJ/mol) |
| --- | --- | --- |
| 1 | C1-C2-N4-C5 -179°; C2-N4-C5-N6 -180° | 0.0 |
| 2 | C1-C2-N4-C5 0°; C2-N4-C5-N6 -179° | 15.4 |

## CS(=O)(=O)[C@@H](O)C(=O)OCO

| conformer | shape | relative energy (kJ/mol) |
| --- | --- | --- |
| 1 | C1-S2-C5-O6 43°; S2-C5-O6-H16 102°; S2-C5-C7-O8 -111°; C5-C7-O9-C10 -174°; C7-O9-C10-O11 -69°; hydrogen bond O6-H···O8 2.05 Å; hydrogen bond O11-H···O8 2.27 Å | 0.0 |
| 2 | C1-S2-C5-O6 47°; S2-C5-O6-H16 99°; S2-C5-C7-O8 -108°; C5-C7-O9-C10 -178°; C7-O9-C10-O11 67°; hydrogen bond O6-H···O8 2.07 Å; hydrogen bond O11-H···O8 2.29 Å | 3.5 |
| 3 | C1-S2-C5-O6 -62°; S2-C5-O6-H16 -54°; S2-C5-C7-O8 -79°; C5-C7-O9-C10 -174°; C7-O9-C10-O11 -69°; hydrogen bond O11-H···O8 2.26 Å | 7.5 |
| 4 | C1-S2-C5-O6 72°; S2-C5-O6-H16 60°; S2-C5-C7-O8 99°; C5-C7-O9-C10 177°; C7-O9-C10-O11 68°; hydrogen bond O11-H···O8 2.26 Å | 8.8 |
| 5 | C1-S2-C5-O6 41°; S2-C5-O6-H16 104°; S2-C5-C7-O8 -113°; C5-C7-O9-C10 -170°; C7-O9-C10-O11 175°; hydrogen bond O6-H···O8 2.03 Å | 10.0 |

## C[Si](C)(C)/C(=N\O)c1cnncn1

| conformer | shape | relative energy (kJ/mol) |
| --- | --- | --- |
| 1 | C1-Si2-C5-N6 -74°; C5-N6-O7-H23 178°; Si2-C5-C8-C9 145° | 0.0 |
| 2 | C1-Si2-C5-N6 28°; C5-N6-O7-H23 178°; Si2-C5-C8-C9 154° | 0.0 |

## O=[N+]([O-])c1ccc(C#CCCCO)cc1

| conformer | shape | relative energy (kJ/mol) |
| --- | --- | --- |
| 1 | O1-N2-C4-C5 0°; C9-C10-C11-C12 -63°; C10-C11-C12-O13 -61°; C11-C12-O13-H24 174° | 0.0 |
| 2 | O1-N2-C4-C5 0°; C9-C10-C11-C12 -63°; C10-C11-C12-O13 75°; C11-C12-O13-H24 -56° | 1.7 |
| 3 | O1-N2-C4-C5 -1°; C9-C10-C11-C12 -178°; C10-C11-C12-O13 -61°; C11-C12-O13-H24 -180° | 2.2 |
| 4 | O1-N2-C4-C5 -180°; C9-C10-C11-C12 -65°; C10-C11-C12-O13 -60°; C11-C12-O13-H24 -71° | 2.3 |
| 5 | O1-N2-C4-C5 -179°; C9-C10-C11-C12 179°; C10-C11-C12-O13 -60°; C11-C12-O13-H24 -70° | 3.5 |

## O=C(Nc1nc[nH]n1)n1cnc2ccccc21

| conformer | shape | relative energy (kJ/mol) |
| --- | --- | --- |
| 1 | O1-C2-N3-C4 -2°; C2-N3-C4-N5 170°; O1-C2-N9-C10 -21° | 0.0 |
| 2 | O1-C2-N3-C4 -140°; C2-N3-C4-N5 -165°; O1-C2-N9-C10 28° | 1.2 |
| 3 | O1-C2-N3-C4 135°; C2-N3-C4-N5 -169°; O1-C2-N9-C10 153° | 1.9 |
| 4 | O1-C2-N3-C4 2°; C2-N3-C4-N5 -160°; O1-C2-N9-C10 -162° | 2.2 |
| 5 | O1-C2-N3-C4 0°; C2-N3-C4-N5 49°; O1-C2-N9-C10 20° | 3.3 |